Reaction energies, computed (isolated molecules, 298.15 K, ±4 kJ/mol)

| reaction | type | heat of reaction (kJ/mol) |
| --- | --- | --- |
| CC(=O)Nc1ccc2cc(C)oc2c1 + O[N+](=O)[O-] (nitric acid) = CC(=O)Nc1cc2oc(C)cc2cc1[N+](=O)[O-] + O (water) | nitration of the aromatic ring with nitric acid | -129.7 |
| CC(=O)Nc1ccc2cc(C)oc2c1 + ClCl (chlorine) = CC(=O)Nc1cc2oc(C)cc2cc1Cl + Cl (hydrogen chloride) | chlorination of the aromatic ring | -125.4 |
| CC(=O)Nc1ccc2cc(C)oc2c1 + ClCl (chlorine) = CC(=O)Nc1ccc2cc(CCl)oc2c1 + Cl (hydrogen chloride) | chlorination of a saturated carbon | -102.2 |
| CC(=O)Nc1ccc2cc(C)oc2c1 + O (water) = CC(=O)O (acetic acid) + Cc1cc2ccc(N)cc2o1 | hydrolysis of the C(=O)-N bond | 8.6 |
| CC(=O)Nc1ccc2cc(C)oc2c1 + ClCl (chlorine) = Cc1cc2ccc(NC(=O)CCl)cc2o1 + Cl (hydrogen chloride) | chlorination of a saturated carbon | -113.9 |
| CC(=O)Nc1ccc2cc(C)oc2c1 + C (methane) = CC (ethane) + Cc1cc2ccc(NC=O)cc2o1 | exchange of groups with methane | 35.7 |
| CC(=O)Nc1ccc2cc(C)oc2c1 + O[N+](=O)[O-] (nitric acid) = CC(=O)Nc1ccc2cc(C)oc2c1[N+](=O)[O-] + O (water) | nitration of the aromatic ring with nitric acid | -108.8 |
| CC(=O)Nc1ccc2cc(C3CC3)oc2c1 + O (water) = CC(=O)O (acetic acid) + Nc1ccc2cc(C3CC3)oc2c1 | hydrolysis of the C(=O)-N bond | 8.6 |
| CC(=O)Nc1ccc2cc(C3CC3)oc2c1 + ClCl (chlorine) = CC(=O)Nc1ccc2cc(C3(Cl)CC3)oc2c1 + Cl (hydrogen chloride) | chlorination of a saturated carbon | -114.2 |
| CC(=O)Nc1ccc2cc(C3CC3)oc2c1 + ClCl (chlorine) = CC(=O)Nc1ccc2cc(C3CC3Cl)oc2c1 + Cl (hydrogen chloride) | chlorination of a saturated carbon | -116.0 |
| CC(=O)Nc1ccc2cc(C3CC3)oc2c1 + O[N+](=O)[O-] (nitric acid) = CC(=O)Nc1ccc2c([N+](=O)[O-])c(C3CC3)oc2c1 + O (water) | nitration of the aromatic ring with nitric acid | -127.7 |
| CC(=O)Nc1ccc2cc(C3CC3)oc2c1 + [H][H] (hydrogen) = CC(=O)Nc1ccc2cc(C(C)C)oc2c1 | opening of the three-membered ring with hydrogen | -158.8 |
| CC(=O)Nc1ccc2cc(C3CC3)oc2c1 + O[N+](=O)[O-] (nitric acid) = CC(=O)Nc1cc([N+](=O)[O-])c2cc(C3CC3)oc2c1 + O (water) | nitration of the aromatic ring with nitric acid | -134.2 |
| CC(=O)Nc1ccc2cc(C3CC3)oc2c1 + [H][H] (hydrogen) = CCCc1cc2ccc(NC(C)=O)cc2o1 | opening of the three-membered ring with hydrogen | -153.4 |
| CC(=O)Nc1ccc2cc(C3CC3)oc2c1 + ClCl (chlorine) = CC(=O)Nc1ccc2c(Cl)c(C3CC3)oc2c1 + Cl (hydrogen chloride) | chlorination of the aromatic ring | -110.7 |
| CC(=O)Nc1ccc2cc(CO)oc2c1 + ClCl (chlorine) = CC(=O)Nc1ccc2c(Cl)c(CO)oc2c1 + Cl (hydrogen chloride) | chlorination of the aromatic ring | -112.3 |
| CC(=O)Nc1ccc2cc(CO)oc2c1 + ClCl (chlorine) = CC(=O)Nc1ccc2cc(C(O)Cl)oc2c1 + Cl (hydrogen chloride) | chlorination of a saturated carbon | -131.7 |
| CC(=O)Nc1ccc2cc(CO)oc2c1 + C (methane) = CC(=O)Nc1ccc2cc(C)oc2c1 + CO (methanol) | exchange of groups with methane | 14.3 |
| CC(=O)Nc1ccc2cc(CO)oc2c1 + O[N+](=O)[O-] (nitric acid) = CC(=O)Nc1cc([N+](=O)[O-])c2cc(CO)oc2c1 + O (water) | nitration of the aromatic ring with nitric acid | -126.8 |
| CC(=O)Nc1ccc2cc(CO)oc2c1 + O (water) = CC(=O)O (acetic acid) + Nc1ccc2cc(CO)oc2c1 | hydrolysis of the C(=O)-N bond | 8.1 |
| CC(=O)Nc1ccc2cc(CO)oc2c1 = CC(=O)Nc1ccc2cc(C=O)oc2c1 + [H][H] (hydrogen) | loss of hydrogen from the alcohol | 67.6 |
| CC(=O)Nc1ccc2cc(CO)oc2c1 + ClCl (chlorine) = O=C(CCl)Nc1ccc2cc(CO)oc2c1 + Cl (hydrogen chloride) | chlorination of a saturated carbon | -113.3 |
| CC(=O)Nc1ccc2cc(CO)oc2c1 + ClCl (chlorine) = CC(=O)Nc1ccc2cc(CO)oc2c1Cl + Cl (hydrogen chloride) | chlorination of the aromatic ring | -116.5 |
| CC(=O)Nc1ccc2cc(N)oc2c1 + O[N+](=O)[O-] (nitric acid) = CC(=O)Nc1ccc2c([N+](=O)[O-])c(N)oc2c1 + O (water) | nitration of the aromatic ring with nitric acid | -151.3 |
| CC(=O)Nc1ccc2cc(N)oc2c1 + C (methane) = CC (ethane) + Nc1cc2ccc(NC=O)cc2o1 | exchange of groups with methane | 35.4 |
| CC(=O)Nc1ccc2cc(N)oc2c1 + O[N+](=O)[O-] (nitric acid) = CC(=O)Nc1cc([N+](=O)[O-])c2cc(N)oc2c1 + O (water) | nitration of the aromatic ring with nitric acid | -134.2 |
| CC(=O)Nc1ccc2cc(N)oc2c1 + O (water) = CC(=O)O (acetic acid) + Nc1ccc2cc(N)oc2c1 | hydrolysis of the C(=O)-N bond | 10.6 |
| CC(=O)Nc1ccc2cc(N)oc2c1 + ClCl (chlorine) = Nc1cc2ccc(NC(=O)CCl)cc2o1 + Cl (hydrogen chloride) | chlorination of a saturated carbon | -114.3 |
| CC(=O)Nc1ccc2cc(N)oc2c1 + ClCl (chlorine) = CC(=O)Nc1ccc2cc(N)oc2c1Cl + Cl (hydrogen chloride) | chlorination of the aromatic ring | -117.3 |
| CC(=O)Nc1ccc2cc(N)oc2c1 + ClCl (chlorine) = CC(=O)Nc1ccc2c(Cl)c(N)oc2c1 + Cl (hydrogen chloride) | chlorination of the aromatic ring | -115.6 |